**Computed bond lengths and angles of C[Si](C)(C)c1ccc([C@H](O)[C@@H]2CS2)c2nc(S(N)(=O)=O)nnc12 (isolated molecules, atoms numbered as in the SMILES, hydrogens last)**

bond	length (Å)
C1-Si2	1.864
Si2-C3	1.869
Si2-C4	1.863
Si2-C5	1.892
C5:C6	1.377
C6:C7	1.420
C7:C8	1.370
C8-C9	1.515
C9-O10	1.404
C9-C11	1.522
C11-C12	1.474
C12-S13	1.823
C8:C14	1.419
C14:N15	1.355
N15:C16	1.302
C16-S17	1.790
S17-N18	1.627
S17=O19	1.422
S17=O20	1.424
C16:N21	1.356
N21:N22	1.300
N22:C23	1.362
C23:C5	1.425
S13-C11	1.818
C23:C14	1.415

angle	value (degrees)
C1-Si2-C3	109.6
C1-Si2-C4	111.3
C1-Si2-C5	109.6
C3-Si2-C4	109.6
C3-Si2-C5	106.7
C4-Si2-C5	109.9
Si2-C5-C6	122.7
Si2-C5-C23	121.7
C6-C5-C23	115.6
C5-C6-C7	122.8
C6-C7-C8	121.9
C7-C8-C9	122.6
C7-C8-C14	117.2
C9-C8-C14	120.2